## Computed conformers (gas phase, atoms numbered as in the SMILES, hydrogens last, from a machine-learned potential, ±0.4 kJ/mol)

### CCOc1cc(N(C)C)c(C#N)cc1/C=N\c1cccnn1

conformer	shape	relative energy (kJ/mol)
1	C1-C2-O3-C4 -179°; C2-O3-C4-C5 -2°; C5-C6-N7-C8 10°; C13-C14-C15-N16 -34°; C15-N16-C17-C18 127°	0.00
2	C1-C2-O3-C4 -177°; C2-O3-C4-C5 -4°; C5-C6-N7-C8 11°; C13-C14-C15-N16 -38°; C15-N16-C17-C18 -82°	4.89
3	C1-C2-O3-C4 -80°; C2-O3-C4-C5 -2°; C5-C6-N7-C8 123°; C13-C14-C15-N16 -38°; C15-N16-C17-C18 128°	7.05
4	C1-C2-O3-C4 -73°; C2-O3-C4-C5 110°; C5-C6-N7-C8 -123°; C13-C14-C15-N16 -46°; C15-N16-C17-C18 128°	7.67

### CCOc1cc(N(C)C)ccc1O

conformer	shape	relative energy (kJ/mol)
1	C1-C2-O3-C4 180°; C2-O3-C4-C5 1°; C5-C6-N7-C8 -172°; C11-C12-O13-H28 -179°	0.00
2	C1-C2-O3-C4 -179°; C2-O3-C4-C5 -1°; C5-C6-N7-C8 21°; C11-C12-O13-H28 179°	0.81
3	C1-C2-O3-C4 180°; C2-O3-C4-C5 0°; C5-C6-N7-C8 -126°; C11-C12-O13-H28 -180°	1.63
4	C1-C2-O3-C4 -77°; C2-O3-C4-C5 -5°; C5-C6-N7-C8 -171°; C11-C12-O13-H28 -179°	4.45

### CCOc1cc(N)cnn1

conformer	shape	relative energy (kJ/mol)
1	C1-C2-O3-C4 -178°; C2-O3-C4-C5 180°; C5-C6-N7-H17 -22°	0.00
2	C1-C2-O3-C4 80°; C2-O3-C4-C5 -180°; C5-C6-N7-H17 -159°	1.43